Bond strengths, calculated (gas phase, 298.15 K, some bonds left out, ±0.02 eV)

C=CC(CC(C)=O)OCC=CCc1ccccc1:

bond: radicals formed | bond dissociation enthalpy (eV)
C-C: vinyl radical ([CH]=C) + CC(=O)C[CH]OCC=CCc1ccccc1 | 4.199
C-C: C=C[CH]OCC=CCc1ccccc1 + [CH2]C(C)=O | 2.909
C-C: [CH2]C(C=C)OCC=CCc1ccccc1 + acetyl radical (C[C]=O) | 3.696
C-C: C=CC(C[C]=O)OCC=CCc1ccccc1 + methyl radical ([CH3]) | 3.693
C-O: C=C[CH]CC(C)=O + [O]CC=CCc1ccccc1 | 3.195
C-O: C=CC([O])CC(C)=O + [CH2]C=CCc1ccccc1 | 3.163
C-C: [CH2]OC(C=C)CC(C)=O + [CH]=CCc1ccccc1 | 4.307
C-C: [CH]=CCOC(C=C)CC(C)=O + benzyl radical ([CH2]c1ccccc1) | 3.885
C-C: [CH2]C=CCOC(C=C)CC(C)=O + phenyl radical ([c]1ccccc1) | 3.861
C-H: [CH]=CC(CC(C)=O)OCC=CCc1ccccc1 + hydrogen atom ([H]) | 4.832
C-H: C=[C]C(CC(C)=O)OCC=CCc1ccccc1 + hydrogen atom ([H]) | 4.757
C-H: C=C[C](CC(C)=O)OCC=CCc1ccccc1 + hydrogen atom ([H]) | 3.553
C-H: C=CC([CH]C(C)=O)OCC=CCc1ccccc1 + hydrogen atom ([H]) | 4.073
C-H: [CH2]C(=O)CC(C=C)OCC=CCc1ccccc1 + hydrogen atom ([H]) | 4.189
C-H: C=CC(CC(C)=O)O[CH]C=CCc1ccccc1 + hydrogen atom ([H]) | 3.562
C-H: C=CC(CC(C)=O)OC[C]=CCc1ccccc1 + hydrogen atom ([H]) | 4.793
C-H: C=CC(CC(C)=O)OCC=[C]Cc1ccccc1 + hydrogen atom ([H]) | 4.700
C-H: C=CC(CC(C)=O)OCC=C[CH]c1ccccc1 + hydrogen atom ([H]) | 3.563
C-H: C=CC(CC(C)=O)OCC=CCc1[c]cccc1 + hydrogen atom ([H]) | 4.887
C-H: C=CC(CC(C)=O)OCC=CCc1c[c]ccc1 + hydrogen atom ([H]) | 4.884
C-H: C=CC(CC(C)=O)OCC=CCc1cc[c]cc1 + hydrogen atom ([H]) | 4.900

O=C(O)C1COC(F)C1:

C-O: O=[C]C1COC(F)C1 + hydroxyl radical ([OH]) | 4.762
C-C: O=[C]O + FC1C[CH]CO1 | 3.899
C-F: O=C(O)C1C[CH]OC1 + fluorine atom ([F]) | 5.105
O-H: [O]C(=O)C1COC(F)C1 + hydrogen atom ([H]) | 4.788
C-H: O=C(O)[C]1COC(F)C1 + hydrogen atom ([H]) | 3.945
C-H: O=C(O)C1[CH]OC(F)C1 + hydrogen atom ([H]) | 4.161
C-H: O=C(O)C1CO[C](F)C1 + hydrogen atom ([H]) | 4.381
C-H: O=C(O)C1[CH]C(F)OC1 + hydrogen atom ([H]) | 4.378

COC(=O)c1c(N)cccc1N(C)C:

C-O: methyl radical ([CH3]) + CN(C)c1cccc(N)c1C([O])=O | 3.209
C-O: methoxy radical (C[O]) + CN(C)c1cccc(N)c1[C]=O | 4.116
C-C: CO[C]=O + CN(C)c1[c]c(N)ccc1 | 4.513
C-N: COC(=O)c1[c]cccc1N(C)C + amino radical ([NH2]) | 4.589
C-N: COC(=O)c1[c]cccc1N + C[N]C | 3.837
C-N: C[N]c1cccc(N)c1C(=O)OC + methyl radical ([CH3]) | 3.019
C-H: [CH2]OC(=O)c1c(N)cccc1N(C)C + hydrogen atom ([H]) | 4.283
N-H: COC(=O)c1c([NH])cccc1N(C)C + hydrogen atom ([H]) | 4.089
C-H: COC(=O)c1c(N)[c]ccc1N(C)C + hydrogen atom ([H]) | 4.951
C-H: COC(=O)c1c(N)c[c]cc1N(C)C + hydrogen atom ([H]) | 4.850
C-H: COC(=O)c1c(N(C)C)[c]ccc1N + hydrogen atom ([H]) | 4.893
C-H: [CH2]N(C)c1cccc(N)c1C(=O)OC + hydrogen atom ([H]) | 3.903

CCCOC(=O)CSC:

C-C: methyl radical ([CH3]) + [CH2]COC(=O)CSC | 3.951
C-C: ethyl radical ([CH2]C) + [CH2]OC(=O)CSC | 3.892
C-O: [CH2]CC + CSCC([O])=O | 3.795
C-O: CCC[O] + CSC[C]=O | 4.332
C-C: CCCO[C]=O + [CH2]SC | 3.681
C-S: [CH2]C(=O)OCCC + C[S] | 2.989
C-S: CCCOC(=O)C[S] + methyl radical ([CH3]) | 3.265
C-H: [CH2]CCOC(=O)CSC + hydrogen atom ([H]) | 4.414
C-H: C[CH]COC(=O)CSC + hydrogen atom ([H]) | 4.299
C-H: CC[CH]OC(=O)CSC + hydrogen atom ([H]) | 4.270
C-H: CCCOC(=O)[CH]SC + hydrogen atom ([H]) | 3.753
C-H: [CH2]SCC(=O)OCCC + hydrogen atom ([H]) | 4.098

CCC=CC(=O)O:

C-C: methyl radical ([CH3]) + [CH2]C=CC(=O)O | 3.192
C-C: ethyl radical ([CH2]C) + [CH]=CC(=O)O | 4.457
C-C: [CH]=CCC + O=[C]O | 4.606
C-O: CCC=C[C]=O + hydroxyl radical ([OH]) | 4.708
C-H: [CH2]CC=CC(=O)O + hydrogen atom ([H]) | 4.427
C-H: C[CH]C=CC(=O)O + hydrogen atom ([H]) | 3.585
C-H: CC[C]=CC(=O)O + hydrogen atom ([H]) | 4.724
C-H: CCC=[C]C(=O)O + hydrogen atom ([H]) | 4.888
O-H: CCC=CC([O])=O + hydrogen atom ([H]) | 4.741

CC(OS(C)(=O)=O)c1ccc(C(F)(F)F)cc1:

C-C: methyl radical ([CH3]) + CS(=O)(=O)O[CH]c1ccc(C(F)(F)F)cc1 | 3.460
C-O: C[CH]c1ccc(C(F)(F)F)cc1 + CS([O])(=O)=O | 3.343
O-S: CC([O])c1ccc(C(F)(F)F)cc1 + C[S](=O)=O | 3.595
C-S: CC(O[S](=O)=O)c1ccc(C(F)(F)F)cc1 + methyl radical ([CH3]) | 3.416
C-C: C[CH]OS(C)(=O)=O + FC(F)(F)c1cc[c]cc1 | 4.446
C-C: CC(OS(C)(=O)=O)c1cc[c]cc1 + F[C](F)F | 4.775
C-F: CC(OS(C)(=O)=O)c1ccc([C](F)F)cc1 + fluorine atom ([F]) | 5.147
C-H: [CH2]C(OS(C)(=O)=O)c1ccc(C(F)(F)F)cc1 + hydrogen atom ([H]) | 4.476
C-H: C[C](OS(C)(=O)=O)c1ccc(C(F)(F)F)cc1 + hydrogen atom ([H]) | 3.831
C-H: [CH2]S(=O)(=O)OC(C)c1ccc(C(F)(F)F)cc1 + hydrogen atom ([H]) | 4.534
C-H: CC(OS(C)(=O)=O)c1[c]cc(C(F)(F)F)cc1 + hydrogen atom ([H]) | 4.947
C-H: CC(OS(C)(=O)=O)c1c[c]c(C(F)(F)F)cc1 + hydrogen atom ([H]) | 4.965

CC(O)(O)[SiH3]:

C-C: methyl radical ([CH3]) + O[C](O)[SiH3] | 3.560
C-O: C[C](O)[SiH3] + hydroxyl radical ([OH]) | 3.957
C-Si: C[C](O)O + [SiH3] | 3.274
C-H: [CH2]C(O)(O)[SiH3] + hydrogen atom ([H]) | 4.392
Si-H: CC(O)(O)[SiH2] + hydrogen atom ([H]) | 4.003

O=C(NC[N+](=O)[O-])C(Cl)CCc1ccccc1:

C-N: O=[C]C(Cl)CCc1ccccc1 + [NH]C[N+](=O)[O-] | 4.231
C-N: [NH]C(=O)C(Cl)CCc1ccccc1 + [CH2][N+](=O)[O-] | 4.281
C-C: O=[C]NC[N+](=O)[O-] + Cl[CH]CCc1ccccc1 | 3.811
C-Cl: O=C([CH]CCc1ccccc1)NC[N+](=O)[O-] + chlorine atom ([Cl]) | 3.378
C-C: O=C([CH]Cl)NC[N+](=O)[O-] + [CH2]Cc1ccccc1 | 3.701
C-C: [CH2]C(Cl)C(=O)NC[N+](=O)[O-] + benzyl radical ([CH2]c1ccccc1) | 3.453
C-C: [CH2]CC(Cl)C(=O)NC[N+](=O)[O-] + phenyl radical ([c]1ccccc1) | 4.530
N-H: O=C([N]C[N+](=O)[O-])C(Cl)CCc1ccccc1 + hydrogen atom ([H]) | 4.825
C-H: O=C(N[CH][N+](=O)[O-])C(Cl)CCc1ccccc1 + hydrogen atom ([H]) | 3.895
C-H: O=C(NC[N+](=O)[O-])[C](Cl)CCc1ccccc1 + hydrogen atom ([H]) | 3.863
C-H: O=C(NC[N+](=O)[O-])C(Cl)[CH]Cc1ccccc1 + hydrogen atom ([H]) | 4.330
C-H: O=C(NC[N+](=O)[O-])C(Cl)C[CH]c1ccccc1 + hydrogen atom ([H]) | 3.816
C-H: O=C(NC[N+](=O)[O-])C(Cl)CCc1[c]cccc1 + hydrogen atom ([H]) | 4.867
C-H: O=C(NC[N+](=O)[O-])C(Cl)CCc1c[c]ccc1 + hydrogen atom ([H]) | 4.880
C-H: O=C(NC[N+](=O)[O-])C(Cl)CCc1cc[c]cc1 + hydrogen atom ([H]) | 4.894